Acidities (calculated, gas phase, 298.15 K, ±0.5 kcal/mol):

**NC(=O)c1cncc(S)c1**

ion formed             atom  deprotonation enthalpy (kcal/mol)
NC(=O)c1cncc([S-])c1   S     328.6
[NH-]C(=O)c1cncc(S)c1  N     346.7

**NCc1cncc(-c2ccccc2)c1**

ion formed                 atom  deprotonation enthalpy (kcal/mol)
[NH-]Cc1cncc(-c2ccccc2)c1  N     383.0

**NCc1cncc(C(=O)O)c1**

ion formed              atom  deprotonation enthalpy (kcal/mol)
NCc1cncc(C(=O)[O-])c1   O     334.2
[NH-]Cc1cncc(C(=O)O)c1  N     381.2

**NCc1cncc(C=O)c1**

ion formed           atom  deprotonation enthalpy (kcal/mol)
[NH-]Cc1cncc(C=O)c1  N     379.1

**NCc1cncc(CN)c1**

ion formed          atom  deprotonation enthalpy (kcal/mol)
[NH-]Cc1cncc(CN)c1  N     385.1

**NCc1cncc(N)c1**

ion formed         atom  deprotonation enthalpy (kcal/mol)
[NH-]c1cncc(CN)c1  N     359.4
[NH-]Cc1cncc(N)c1  N     388.2